## Calculated conformers of CC(=O)N1CO[C@H](F)[C@@H](C[C@H]2NCC[C@H]2C#N)C1 (isolated molecules, atoms numbered as in the SMILES, hydrogens last, machine-learned potential, ±0.4 kJ/mol)

conformer,shape,energy above the lowest (kJ/mol)
1,C1-C2-N4-C5 -172°; C7-C9-C10-C11 -62°; C9-C10-C11-N12 -178°,0.00
2,C1-C2-N4-C5 18°; C7-C9-C10-C11 -60°; C9-C10-C11-N12 -177°,0.72
3,C1-C2-N4-C5 -21°; C7-C9-C10-C11 -168°; C9-C10-C11-N12 63°,1.68
4,C1-C2-N4-C5 -172°; C7-C9-C10-C11 -174°; C9-C10-C11-N12 50°,8.29